Conformers (calculated, isolated molecules, atoms numbered as in the SMILES, hydrogens last, from a machine-learned potential, ±0.4 kJ/mol)

**COC(=O)c1cc(N)ccn1**

| conformer | shape | relative energy (kJ/mol) |
| --- | --- | --- |
| 1 | C1-O2-C3-O4 0°; O2-C3-C5-C6 -179°; C6-C7-N8-H16 -22° | 0.00 |
| 2 | C1-O2-C3-O4 1°; O2-C3-C5-C6 0°; C6-C7-N8-H16 -160° | 6.54 |
| 3 | C1-O2-C3-O4 -166°; O2-C3-C5-C6 -146°; C6-C7-N8-H16 -22° | 29.05 |

**COC(=O)c1cc(OC(C)=O)ccn1**

| conformer | shape | relative energy (kJ/mol) |
| --- | --- | --- |
| 1 | C1-O2-C3-O4 0°; O2-C3-C5-C6 -180°; C6-C7-O8-C9 133°; C7-O8-C9-C10 179° | 0.00 |
| 2 | C1-O2-C3-O4 0°; O2-C3-C5-C6 176°; C6-C7-O8-C9 -53°; C7-O8-C9-C10 177° | 1.20 |
| 3 | C1-O2-C3-O4 0°; O2-C3-C5-C6 0°; C6-C7-O8-C9 132°; C7-O8-C9-C10 178° | 5.86 |
| 4 | C1-O2-C3-O4 1°; O2-C3-C5-C6 4°; C6-C7-O8-C9 55°; C7-O8-C9-C10 -176° | 6.31 |

**COC(=O)c1cc(S)ccn1**

| conformer | shape | relative energy (kJ/mol) |
| --- | --- | --- |
| 1 | C1-O2-C3-O4 0°; O2-C3-C5-C6 179°; C6-C7-S8-H16 0° | 0.00 |
| 2 | C1-O2-C3-O4 -1°; O2-C3-C5-C6 179°; C6-C7-S8-H16 179° | 1.07 |
| 3 | C1-O2-C3-O4 1°; O2-C3-C5-C6 -1°; C6-C7-S8-H16 0° | 6.22 |
| 4 | C1-O2-C3-O4 0°; O2-C3-C5-C6 -1°; C6-C7-S8-H16 179° | 6.52 |
| 5 | C1-O2-C3-O4 -166°; O2-C3-C5-C6 -147°; C6-C7-S8-H16 -1° | 30.84 |

**COC(=O)c1cc(SC)ccn1**

| conformer | shape | relative energy (kJ/mol) |
| --- | --- | --- |
| 1 | C1-O2-C3-O4 0°; O2-C3-C5-C6 -177°; C6-C7-S8-C9 0° | 0.00 |
| 2 | C1-O2-C3-O4 0°; O2-C3-C5-C6 177°; C6-C7-S8-C9 -180° | 2.23 |
| 3 | C1-O2-C3-O4 0°; O2-C3-C5-C6 5°; C6-C7-S8-C9 -1° | 6.89 |
| 4 | C1-O2-C3-O4 0°; O2-C3-C5-C6 -5°; C6-C7-S8-C9 180° | 7.41 |

**COC(=O)c1ccnc(Br)c1**

| conformer | shape | relative energy (kJ/mol) |
| --- | --- | --- |
| 1 | C1-O2-C3-O4 0°; O2-C3-C5-C6 180° | 0.00 |
| 2 | C1-O2-C3-O4 0°; O2-C3-C5-C6 0° | 0.70 |

**COC(=O)c1ccnc(C(C)=O)c1**

| conformer | shape | relative energy (kJ/mol) |
| --- | --- | --- |
| 1 | C1-O2-C3-O4 0°; O2-C3-C5-C6 180°; N8-C9-C10-C11 -1° | 0.00 |
| 2 | C1-O2-C3-O4 0°; O2-C3-C5-C6 1°; N8-C9-C10-C11 1° | 2.14 |
| 3 | C1-O2-C3-O4 0°; O2-C3-C5-C6 -1°; N8-C9-C10-C11 -180° | 22.52 |